Geometry and vibrations of C=C/C=C(/C(=O)[SiH3])C(F)F, C6H8F2OSi, calculated (isolated molecules, Å, at the energy minimum):

Vibrational wavenumbers, cm⁻¹: 22, 63, 104, 120, 142, 165, 177, 236, 256, 349, 370, 379, 412, 531, 582, 634, 680, 694, 722, 745, 901, 939, 953, 954, 967, 974, 1010, 1017, 1078, 1138, 1183, 1237, 1330, 1361, 1374, 1422, 1468, 1624, 1650, 1703, 2267, 2284, 2292, 3137, 3153, 3154, 3186, 3252
Zero-point energy: 77.8 kcal/mol
Entropy at 298.15 K (vibrations below 60 cm^-1 counted as 60): 444.3 J/(mol K)
Rotational constants (GHz): 1.659, 0.738, 0.564

18
C=C/C=C(/C(=O)[SiH3])C(F)F C6H8F2OSi
C 1.05 -0.43 -0.48
C -0.23 0.96 1.14
F -0.69 0.35 2.27
O -1.33 -1.37 -1.49
H 0.70 1.46 1.39
H -4.03 -1.14 -0.51
C -1.40 -0.55 -0.58
C 3.47 -0.54 -0.65
H 0.99 -1.14 -1.30
H 3.39 -1.24 -1.47
C 2.38 -0.05 -0.05
H 2.50 0.65 0.77
F -1.15 1.93 0.83
H 4.47 -0.26 -0.33
Si -3.18 -0.03 -0.08
H -3.50 1.20 -0.83
H -3.32 0.21 1.37
C -0.13 -0.01 0.02